**Conformers (computed, isolated molecules, atoms numbered as in the SMILES, hydrogens last, ±0.4 kJ/mol)**

c1cc2c(cc1N[C@H]1C[C@H]3CCCN[C@@H]3C1)OCCC2

{"conformer": "1", "shape": "C5-C6-N7-C8 17°; C6-N7-C8-C9 161°; C9 on C10 equatorial; C16 on C15 equatorial", "delta_e_kj_per_mol": 0.0}
{"conformer": "2", "shape": "C5-C6-N7-C8 -165°; C6-N7-C8-C9 160°; C9 on C10 equatorial; C16 on C15 equatorial", "delta_e_kj_per_mol": 1.2}
{"conformer": "3", "shape": "C5-C6-N7-C8 160°; C6-N7-C8-C9 180°; C9 on C10 equatorial; C16 on C15 equatorial", "delta_e_kj_per_mol": 1.9}
{"conformer": "4", "shape": "C5-C6-N7-C8 -14°; C6-N7-C8-C9 77°; C9 on C10 equatorial; C16 on C15 equatorial", "delta_e_kj_per_mol": 3.2}
{"conformer": "5", "shape": "C5-C6-N7-C8 -21°; C6-N7-C8-C9 -53°; C9 on C10 equatorial; C16 on C15 equatorial", "delta_e_kj_per_mol": 11.0}

c1cc2c(cc1N[C@H]1C[C@@H]3CCCN[C@@H]3C1)OCCC2

{"conformer": "1", "shape": "C5-C6-N7-C8 11°; C6-N7-C8-C9 166°", "delta_e_kj_per_mol": 0.0}
{"conformer": "2", "shape": "C5-C6-N7-C8 -159°; C6-N7-C8-C9 61°", "delta_e_kj_per_mol": 1.5}
{"conformer": "3", "shape": "C5-C6-N7-C8 165°; C6-N7-C8-C9 86°", "delta_e_kj_per_mol": 1.7}
{"conformer": "4", "shape": "C5-C6-N7-C8 161°; C6-N7-C8-C9 -176°", "delta_e_kj_per_mol": 7.6}